## Bond strengths, computed (isolated molecules, 298.15 K, some bonds left out, machine-learned potential, ±2 kJ/mol)

### C=Cc1nc(C2CC2)co1

bond: radicals formed | bond dissociation enthalpy (kJ/mol)
- C-C: [CH]=C + [c]1nc(C2CC2)co1 | 514.6
- C-H: C=Cc1nc(C2CC2)[c]o1 + [H] | 505.4
- C-C: C=Cc1n[c]co1 + [CH]1CC1 | 498.1
- C-H: [CH]=Cc1nc(C2CC2)co1 + [H] | 462.9
- C-H: C=Cc1nc(C2[CH]C2)co1 + [H] | 452.5
- C-H: C=[C]c1nc(C2CC2)co1 + [H] | 440.4
- C-H: C=Cc1nc([C]2CC2)co1 + [H] | 413.3

### COC(=O)c1ccc2ccc(C(=O)O)cc2n1

- C-H: COC(=O)c1ccc2ccc(C(=O)O)[c]c2n1 + [H] | 486.6
- C-H: COC(=O)c1[c]cc2ccc(C(=O)O)cc2n1 + [H] | 481.6
- C-H: COC(=O)c1ccc2c[c]c(C(=O)O)cc2n1 + [H] | 480.0
- C-H: COC(=O)c1ccc2[c]cc(C(=O)O)cc2n1 + [H] | 474.2
- C-H: COC(=O)c1c[c]c2ccc(C(=O)O)cc2n1 + [H] | 472.4
- O-H: COC(=O)c1ccc2ccc(C([O])=O)cc2n1 + [H] | 460.3
- C-O: COC(=O)c1ccc2ccc([C]=O)cc2n1 + [OH] | 458.7
- C-C: COC(=O)c1ccc2cc[c]cc2n1 + O=[C]O | 445.8
- C-O: C[O] + O=[C]c1ccc2ccc(C(=O)O)cc2n1 | 421.3
- C-C: CO[C]=O + O=C(O)c1ccc2cc[c]nc2c1 | 415.3
- C-H: [CH2]OC(=O)c1ccc2ccc(C(=O)O)cc2n1 + [H] | 414.8
- C-O: [CH3] + [O]C(=O)c1ccc2ccc(C(=O)O)cc2n1 | 368.2

### C=C(C)C1C=C1

- C-H: [CH]=C(C)C1C=C1 + [H] | 470.7
- C-H: C=C(C)C1[C]=C1 + [H] | 437.0
- C-C: C=[C]C + [CH]1C=C1 | 418.9
- C-C: C=[C]C1C=C1 + [CH3] | 415.8
- C-H: C=C(C)[C]1C=C1 + [H] | 380.5
- C-H: [CH2]C(=C)C1C=C1 + [H] | 366.1

### COC1CN(C(C)C)CCO1

- C-H: [CH2]C(C)N1CCOC(OC)C1 + [H] | 424.3
- C-H: COC1CN(C(C)C)C[CH]O1 + [H] | 411.5
- C-H: [CH2]OC1CN(C(C)C)CCO1 + [H] | 406.6
- C-H: CO[C]1CN(C(C)C)CCO1 + [H] | 400.6
- C-H: COC1CN(C(C)C)[CH]CO1 + [H] | 388.9
- C-H: COC1CN([C](C)C)CCO1 + [H] | 385.9
- C-O: C[O] + CC(C)N1C[CH]OCC1 | 377.8
- C-O: [CH3] + CC(C)N1CCOC([O])C1 | 350.8
- C-C: C[CH]N1CCOC(OC)C1 + [CH3] | 340.7
- C-N: COC1C[N]CCO1 + C[CH]C | 328.6

### O=C(C=CCC1CC1)CS

- C-H: O=C([C]=CCC1CC1)CS + [H] | 457.1
- C-H: O=C(C=CCC1[CH]C1)CS + [H] | 456.0
- C-H: O=C(C=[C]CC1CC1)CS + [H] | 448.5
- C-H: O=C(C=CC[C]1CC1)CS + [H] | 446.9
- C-C: [CH]=CC(=O)CS + [CH2]C1CC1 | 413.9
- C-C: O=[C]CS + [CH]=CCC1CC1 | 406.6
- S-H: O=C(C=CCC1CC1)C[S] + [H] | 364.6
- C-C: [CH2]C=CC(=O)CS + [CH]1CC1 | 340.2
- C-H: O=C([CH]S)C=CCC1CC1 + [H] | 336.5
- C-H: O=C(C=C[CH]C1CC1)CS + [H] | 333.3
- C-C: O=[C]C=CCC1CC1 + [CH2]S | 318.0
- C-S: [CH2]C(=O)C=CCC1CC1 + [SH] | 283.9

### O=CC1CCNCC1

- C-H: O=CC1[CH]CNCC1 + [H] | 421.1
- N-H: O=CC1CC[N]CC1 + [H] | 400.9
- C-H: O=CC1C[CH]NCC1 + [H] | 383.7
- C-H: O=[C]C1CCNCC1 + [H] | 373.1
- C-H: O=C[C]1CCNCC1 + [H] | 362.3
- C-C: [CH]=O + [CH]1CCNCC1 | 346.6

### C=CC(C#N)OCC=CC(F)(F)F

- C-F: C=CC(C#N)OCC=C[C](F)F + [F] | 484.1
- C-H: C=CC(C#N)OCC=[C]C(F)(F)F + [H] | 482.1
- C-H: [CH]=CC(C#N)OCC=CC(F)(F)F + [H] | 471.0
- C-H: C=CC(C#N)OC[C]=CC(F)(F)F + [H] | 469.0
- C-H: C=[C]C(C#N)OCC=CC(F)(F)F + [H] | 464.1
- C-C: [CH]=CCOC(C#N)C=C + F[C](F)F | 461.3
- C-C: [CH2]OC(C#N)C=C + [CH]=CC(F)(F)F | 423.7
- C-C: C=C[CH]OCC=CC(F)(F)F + [C]#N | 410.1
- C-C: [CH]=C + N#C[CH]OCC=CC(F)(F)F | 369.5
- C-H: C=CC(C#N)O[CH]C=CC(F)(F)F + [H] | 344.3
- C-H: C=C[C](C#N)OCC=CC(F)(F)F + [H] | 320.3
- C-O: C=CC([O])C#N + [CH2]C=CC(F)(F)F | 308.5
- C-O: C=C[CH]C#N + [O]CC=CC(F)(F)F | 268.2

### C#CCCCCC#N

- C-H: [C]#CCCCCC#N + [H] | 557.1
- C-C: [C]#C + [CH2]CCCC#N | 524.3
- C-C: C#CCCC[CH2] + [C]#N | 508.8
- C-H: C#CC[CH]CCC#N + [H] | 420.7
- C-H: C#CCC[CH]CC#N + [H] | 420.6
- C-H: C#CCCC[CH]C#N + [H] | 388.1
- C-C: C#CC[CH2] + [CH2]CC#N | 384.9
- C-H: C#C[CH]CCCC#N + [H] | 371.1
- C-C: C#CCC[CH2] + [CH2]C#N | 350.8
- C-C: C#C[CH2] + [CH2]CCC#N | 331.5